**Computed isomers (gas phase, 298.15 K)**

**C17H27BCl2F2O2 (±1.4 kJ/mol)**

isomer: ΔH relative to the lowest isomer listed (kJ/mol)
OB(O)[C@@H]1C[C@@H](Cl)[C@H](C[C@H]2CCC[C@@H]3[C@@H]2C[C@@H](F)C[C@@H]3Cl)[C@@H](F)C1: 30
OB(O)[C@@H]1C[C@@H](F)[C@@H](C[C@H]2CCC[C@H]3[C@@H]2C[C@@H](F)C[C@@H]3Cl)[C@H](Cl)C1: 20
OB(O)[C@@H]1C[C@@H](Cl)[C@H](C[C@@H]2CCC[C@H]3[C@H]2C[C@H](F)C[C@H]3Cl)[C@@H](F)C1: 0

**C4H7NO2 (±1.4 kJ/mol)**

NC(=O)C/C=C\O: 0
CC/C=C/[N+](=O)[O-]: 316
C=C[C@@H](O)C(N)=O: 21
CC(=O)N/C=C\O: 13
CC(=O)O/C=C\N: 35
N/C=C\[C@@H](O)C=O: 97

**C11H16BrN3O (±3 kJ/mol)**

Br[C@@H]1[C@@H]2CCC[C@@H]2C[C@H]1OCc1nc[nH]n1: 0
CO[C@@H]1CCC[C@]1(Br)CNc1ccnnc1: 92

**C17H29ClN2O2S (±4 kJ/mol)**

CC[C@@H]1CN(CC)[C@@H]2CC[C@@H]([C@](O)(/C(Cl)=N/O)[C@@H]3CCSC3)[C@H]12: 217
O[C@@H]1C[C@@H](N[C@H]2CCC[C@@H]3SCC[C@H]4CCO[C@@]423)[C@@H](Cl)CCN1: 41
CC(=O)N[C@@]1(C)C[C@@H]2CNCC[C@@]2([C@H](O)[C@H]2CCCCS2)[C@H]1Cl: 0

**C7H10OS (±0.8 kJ/mol)**

C#C[C@@H]1C[C@H](SC)CO1: 1
C#C[C@@H]1C[C@@H](SC)CO1: 0

**C14H20N2O2S (±1.2 kJ/mol)**

C[C@@H]1C[C@@](O)(CSc2cc3c(c(O)n2)CC3)CCN1: 0
C[C@@H]1C[C@](O)(CSc2cc3c(c(O)n2)CC3)CCN1: 0

**C9H20N2 (±2 kJ/mol)**

CN(C)[C@@H]1CCC[C@H]1N(C)C: 66
CN(C)C/C=N/CC(C)(C)C: 48
CN(C)[C@@H]1CCCC[C@H]1CN: 0
CN(C)C/N=C/CC(C)(C)C: 45

**C11H16F3NO4 (±1.2 kJ/mol)**

COC(=O)[C@@H]1[C@@H](OCCCN)[C@]1(C(C)=O)C(F)(F)F: 0
COC(=O)[C@@H]1[C@H](OCCCN)[C@]1(C(C)=O)C(F)(F)F: 11
COC(=O)[C@@H]1[C@@H](OCCCN)[C@@]1(C(C)=O)C(F)(F)F: 0
COC(=O)[C@@H]1[C@H](OCCCN)[C@@]1(C(C)=O)C(F)(F)F: 0